Geometry, calculated (gas phase, Å, at the energy minimum):

22
C5H14OSi2
Si 0.01 1.61 -1.96
H 0.79 0.17 1.68
H 1.17 -2.23 2.26
H -1.69 1.39 0.40
C -1.19 -0.56 1.14
H 0.13 -1.87 0.01
Si 2.21 1.49 -2.68
H -2.12 0.07 -0.69
H -0.36 2.99 -1.56
H -0.30 0.18 3.09
H -0.93 1.21 -3.04
H -2.14 -0.67 1.65
H 2.55 0.12 -3.09
C -1.36 0.43 0.01
C -0.58 -1.94 0.84
H 3.13 1.91 -1.60
H -1.26 -2.77 0.67
O -0.13 0.59 -0.68
C 0.15 -1.86 2.20
H 2.40 2.40 -3.84
H -0.44 -2.32 2.99
C -0.05 -0.33 2.16

Structure: [SiH3][SiH2]OCC1CCC1

17
C3H10O2Si2
Si 1.49 2.98 1.10
Si 0.19 1.06 0.88
H 0.04 -0.53 -2.31
C -1.35 -2.72 -0.61
H -2.28 -2.40 -1.05
H 1.27 3.59 2.43
H 2.93 2.65 0.97
H -1.26 1.38 0.97
H 1.14 3.97 0.06
H 0.80 -2.27 -0.60
H -1.34 -0.16 -1.26
C -0.30 -0.48 -1.28
O 0.53 0.46 -0.62
H 0.51 0.09 1.95
H -1.20 -3.79 -0.55
O -0.95 -2.00 0.56
C -0.19 -1.83 -0.65

Structure: [SiH3][SiH2]OC[C@@H]1CO1

29
C11H16OSi
H 1.14 0.71 -1.70
H -0.64 -0.24 3.86
H 2.71 -1.71 -0.73
C 0.69 0.76 2.50
H -1.92 -2.01 -1.86
C 0.84 -1.67 1.17
C -1.56 0.42 -0.60
H -1.07 2.50 0.02
H 0.90 -2.62 0.65
C 1.56 -0.58 0.68
H 3.21 -0.03 -0.57
H 0.63 1.71 3.02
Si -1.15 -0.75 -1.95
C 0.06 -1.55 2.31
H -0.49 -2.41 2.68
H -1.37 0.10 0.42
C -2.77 1.32 -0.77
O 0.42 -1.23 -1.94
C 1.50 -0.32 -1.81
H -1.03 2.25 -1.79
H -1.48 -0.05 -3.21
H -3.32 1.26 -1.70
C -0.03 -0.34 2.98
C 1.47 0.63 1.36
H 2.02 1.49 0.99
H 2.11 -0.37 -2.72
C 2.34 -0.69 -0.60
H -3.37 1.51 0.10
C -1.40 1.91 -0.83

Structure: c1ccc(CCO[SiH2]C2CC2)cc1

28
C12H13NOSi
H -0.27 -2.23 -0.07
H -2.46 2.24 -0.25
Si 2.45 -1.08 0.33
C 0.30 0.32 -2.91
H -2.07 -1.76 -1.67
C -1.12 -1.25 -1.77
C 1.38 0.75 1.96
H 0.45 1.04 -3.71
H -0.03 2.35 0.22
H 1.56 1.04 2.99
H -2.98 -0.85 2.41
C -2.01 1.57 0.48
H 1.89 1.47 1.31
C -0.95 -0.16 2.28
O 1.93 -0.55 1.80
C -0.65 1.64 0.74
C -0.10 -1.52 -0.87
N -2.84 0.69 1.06
C -0.10 0.75 1.66
H -0.57 -0.87 2.99
H 2.80 -2.49 0.55
H 2.26 0.59 -2.10
C -0.92 -0.33 -2.79
C 1.32 0.06 -2.00
C 1.14 -0.85 -0.96
C -2.30 -0.15 1.94
H -1.72 -0.12 -3.49
H 3.62 -0.29 -0.11

Structure: c1ccc([SiH2]OCc2ccncc2)cc1

21
C7H10O3Si
O 1.66 -0.89 -0.98
C -1.83 -0.55 0.82
H -2.91 -0.21 2.78
H 1.35 0.62 0.39
H 0.63 3.50 -1.81
C -1.19 -1.55 2.70
O -0.16 1.55 -1.54
Si 0.20 -1.66 -1.00
C 1.27 1.41 -1.57
H 2.90 0.62 -0.46
C 1.83 0.45 -0.57
H 1.68 1.35 -2.57
O -0.35 -1.96 1.72
C -2.12 -0.69 2.22
H -0.65 -1.21 -2.11
H -2.35 0.06 0.10
C -0.75 -1.34 0.56
H -1.01 -1.95 3.68
C 0.65 2.66 -1.14
H 0.53 -3.09 -1.12
H 0.61 2.89 -0.08

Structure: c1coc([SiH2]OC[C@@H]2CO2)c1

23
C8H12OSSi
C -0.79 0.96 1.45
S 0.47 0.25 2.38
H 1.49 3.34 0.84
H 2.18 -2.08 -0.33
H 0.58 -2.04 -2.98
C 1.25 -2.13 -0.87
H -2.52 -0.05 2.21
C -0.37 2.13 0.88
C 0.98 2.46 1.19
H 2.10 -1.09 -2.63
H -1.86 0.35 -1.77
O -2.00 -0.88 0.44
H -1.01 2.73 0.25
C 1.20 -1.54 -2.24
H -2.79 0.99 0.81
H 0.66 -3.02 -0.68
H 2.56 1.52 2.40
Si -1.33 -0.84 -1.06
C -2.10 0.27 1.26
C 0.51 -0.83 -1.09
C 1.56 1.52 2.00
H -1.78 -2.08 -1.72
H 1.02 0.05 -0.73

Structure: c1csc(CO[SiH2]C2CC2)c1